Reaction enthalpies from bond strengths, calculated (isolated molecules, 298.15 K, bond dissociation enthalpies in kJ/mol, ±2 kJ/mol)

CSc1ccc(C2CC2)[nH]1 + N -> CSN + c1c[nH]c(C2CC2)c1
Broken: S-C in CSc1ccc(C2CC2)[nH]1 394.0, N-H in N 448.6
Formed: S-N in CSN 280.9, C-H in c1c[nH]c(C2CC2)c1 499.8
ΔH = 842.6 - 780.7 = 61.9 kJ/mol